**Reaction energies, computed (isolated molecules, 298.15 K, ±3 kJ/mol)**

reaction: type; heat of reaction (kJ/mol)
O=C(CBr)CCc1ccccc1 + chlorine, ClCl -> O=C(CCc1ccccc1)C(Cl)Br + hydrogen chloride, Cl: chlorination of a saturated carbon; -107.3
O=C(CBr)CCc1ccccc1 + chlorine, ClCl -> O=C(CBr)CCc1cccc(Cl)c1 + hydrogen chloride, Cl: chlorination of the aromatic ring; -124.1
O=C(CBr)CCc1ccccc1 + hydrogen, [H][H] -> OC(CBr)CCc1ccccc1: hydrogenation of the C=O bond; -75.1
O=C(CBr)CCc1ccccc1 + hydrogen cyanide, C#N -> N#CC(O)(CBr)CCc1ccccc1: addition of hydrogen cyanide to the carbonyl group; -51.6
N#Cc1cccc(OP(=O)(O)O)c1 + nitric acid, O[N+](=O)[O-] -> N#Cc1ccc([N+](=O)[O-])c(OP(=O)(O)O)c1 + water, O: nitration of the aromatic ring with nitric acid; -104.5
N#Cc1cccc(OP(=O)(O)O)c1 + chlorine, ClCl -> N#Cc1cc(OP(=O)(O)O)ccc1Cl + hydrogen chloride, Cl: chlorination of the aromatic ring; -111.6
N#Cc1cccc(OP(=O)(O)O)c1 + water, O -> NC(=O)c1cccc(OP(=O)(O)O)c1: addition of water to the C≡N bond; -79.3
N#Cc1cccc(OP(=O)(O)O)c1 + chlorine, ClCl -> N#Cc1cc(Cl)cc(OP(=O)(O)O)c1 + hydrogen chloride, Cl: chlorination of the aromatic ring; -115.1